# Calculated electron affinities of radicals (gas phase, 298.15 K, ±0.03 eV)

radical: anion; electron affinity (eV)
C=CC=C(C(=O)[CH]OC)[Si](C)(C)C: C=CC=C(C(=O)[CH-]OC)[Si](C)(C)C; 1.854
C=CC=C(C(=O)[CH]O)c1ccc(F)cc1: C=CC=C(C(=O)[CH-]O)c1ccc(F)cc1; 2.014
C=CC=C(C(=O)CCO)c1ccc([NH])cc1: C=CC=C(C(=O)CCO)c1ccc([NH-])cc1; 2.245
C=CC=C(C(=O)CC[O])c1ccc(N)cc1: C=CC=C(C(=O)CC[O-])c1ccc(N)cc1; 2.324
C=CC=C(C(=O)[CH]CO)c1ccc(N)cc1: C=CC=C(C(=O)[CH-]CO)c1ccc(N)cc1; 2.394
C=CC=C(C(=O)[CH]c1ccccc1)C1CO1: C=CC=C(C(=O)[CH-]c1ccccc1)C1CO1; 2.454
C=CC=C(C(=O)C[O])c1ccc(F)cc1: C=CC=C(C(=O)C[O-])c1ccc(F)cc1; 2.739
[CH2]S(=O)(=O)C(=CC=C)C(=O)CCO: C=CC=C(C(=O)CCO)S([CH2-])(=O)=O; 2.788
C=CC=C(C(=O)[CH]CO)S(C)(=O)=O: C=CC=C(C(=O)[CH-]CO)S(C)(=O)=O; 2.820
C=CC=C(C(=O)CC[O])S(C)(=O)=O: C=CC=C(C(=O)CC[O-])S(C)(=O)=O; 2.856